# Isomers (calculated, gas phase, 298.15 K, ±1.4 kJ/mol)

## C3H7NO3

isomer: relative enthalpy (kJ/mol)
- CC(O)(O)C(N)=O: 0.0
- NC(=O)CC(O)O: 7.7
- O=C(CO)NCO: 65.1
- NCC(=O)OCO: 68.0
- N[C@@H](O)[C@H](O)C=O: 112.1
- O=C(CCO)NO: 206.9
- COCC(=O)NO: 257.2
- CNC(=O)COO: 318.9

## C8H10F2

- C=C(C)/C=C/C(=C)C(F)F: 0.0
- C=CC/C=C/C=C/C(F)F: 24.7
- C=C(C)[C@@H]1C=C(C(F)F)C1: 58.8
- C=CC[C@@H]1C=C(C(F)F)C1: 72.4
- C#CC[C@@H]1CC[C@H]1C(F)F: 93.2

## C16H22N2O5

- CCO[C@@H]1CCC[C@H](C(=O)Nc2nc(C(=O)OC)co2)[C@H]2C[C@@H]21: 0.0
- CCO[C@@H]1CCC[C@@H](C(=O)Nc2nc(C(=O)OC)co2)[C@@H]2C[C@H]21: 0.3
- CCO[C@@H]1CCC[C@@H](C(=O)Nc2nc(C(=O)OC)co2)[C@H]2C[C@@H]21: 5.0
- CCO[C@@H]1CCC[C@H](C(=O)Nc2nc(C(=O)OC)co2)[C@@H]2C[C@H]21: 8.9

## C6H8N4O6S2

- NS(=O)(=O)/C(CS(=O)(=O)c1cnnc(O)c1)=N/O: 0.0
- NS(=O)(=O)/C(CS(=O)(=O)c1cnnc(O)c1)=N\O: 0.8